**Calculated conformers (isolated molecules, atoms numbered as in the SMILES, hydrogens last, machine-learned potential, ±0.1 kcal/mol)**

O=CCOC(=O)n1nnc(Cl)n1:

conformer: shape, energy above the lowest (kcal/mol)
1: O1-C2-C3-O4 2°; C2-C3-O4-C5 -73°; C3-O4-C5-O6 -7°; O4-C5-N7-N8 -1°, 0.00
2: O1-C2-C3-O4 2°; C2-C3-O4-C5 -73°; C3-O4-C5-O6 -7°; O4-C5-N7-N8 178°, 0.12
3: O1-C2-C3-O4 179°; C2-C3-O4-C5 -72°; C3-O4-C5-O6 1°; O4-C5-N7-N8 0°, 0.89
4: O1-C2-C3-O4 -175°; C2-C3-O4-C5 -176°; C3-O4-C5-O6 1°; O4-C5-N7-N8 0°, 1.21
5: O1-C2-C3-O4 -175°; C2-C3-O4-C5 -175°; C3-O4-C5-O6 0°; O4-C5-N7-N8 -179°, 1.33

O=C(Oc1nc([N+](=O)[O-])ns1)c1nnc2ccccc2n1:

1: O1-C2-O3-C4 0°; C2-O3-C4-N5 -180°; N5-C6-N7-O8 -4°; O1-C2-C12-N13 9°, 0.00
2: O1-C2-O3-C4 0°; C2-O3-C4-N5 179°; N5-C6-N7-O8 -179°; O1-C2-C12-N13 -176°, 0.33
3: O1-C2-O3-C4 -149°; C2-O3-C4-N5 28°; N5-C6-N7-O8 -24°; O1-C2-C12-N13 -143°, 3.77

CC/N=C\CBr:

1: C1-C2-N3-C4 -93°; N3-C4-C5-Br6 -105°, 0.00
2: C1-C2-N3-C4 -156°; N3-C4-C5-Br6 94°, 0.07
3: C1-C2-N3-C4 -90°; N3-C4-C5-Br6 113°, 0.10